Computed isomers of C12H19F3O2S (isolated molecules, 298.15 K, machine-learned potential, ±0.3 kcal/mol)

isomer	enthalpy above the lowest of these (kcal/mol)
CO[C@]1(C(F)(F)F)C[C@@H](C(=O)CC(C)(C)C)[C@H]1S	3.3
CO[C@]1(C(F)(F)F)C[C@H](C(=O)CC(C)(C)C)[C@H]1S	0.5
CO[C@]1(C(F)(F)F)C[C@H](C(=O)CC(C)(C)C)[C@@H]1S	0.5
CO[C@]1(C(F)(F)F)C[C@@H](C(=O)CC(C)(C)C)[C@@H]1S	0.0